# Reaction enthalpies from bond strengths (calculated, gas phase, 298.15 K, bond dissociation enthalpies in kJ/mol, ±3 kJ/mol)

CC(C)(C)N1CCC([N+](=O)[O-])CC1=O + water (O) -> O=C1CC([N+](=O)[O-])CCN1O + isobutane (CC(C)C)
Broken: N-C in CC(C)(C)N1CCC([N+](=O)[O-])CC1=O 369.1, O-H in water (O) 496.4
Formed: N-O in O=C1CC([N+](=O)[O-])CCN1O 303.7, C-H in isobutane (CC(C)C) 404.9
ΔH = 865.5 - 708.6 = 156.9 kJ/mol